Geometry, computed (isolated molecules, Å, at the energy minimum):

27
C10H13F3Si
C 2.356 0.424 -0.346
F 4.083 2.219 1.651
H -1.957 -0.452 -2.561
C -1.782 -1.390 -2.033
F 4.361 2.327 -0.478
F 3.163 3.807 0.531
H -0.300 -3.209 0.233
H -3.227 0.687 0.050
H -2.026 -3.403 0.533
C 1.231 -0.378 -0.486
C -3.013 -0.265 0.538
H 0.939 3.028 1.298
H -1.010 -2.573 1.715
H -3.892 -0.901 0.422
H 1.335 -1.329 -0.994
Si -1.517 -1.095 -0.208
C -0.098 1.257 0.654
C 1.020 2.071 0.802
C -0.019 0.018 0.009
H 3.311 0.105 -0.738
H -0.912 -1.869 -2.484
C 2.244 1.652 0.299
C -1.183 -2.720 0.648
C 3.462 2.504 0.496
H -2.643 -2.039 -2.201
H -1.046 1.601 1.047
H -2.879 -0.078 1.604
SMILES: C[Si](C)(C)c1ccc(C(F)(F)F)cc1

24
C9H13ClSi
H -3.415 -0.722 -0.133
H -0.730 1.173 1.853
H 1.921 -0.420 -1.121
C 1.324 1.700 2.049
C -2.573 -0.226 0.353
H -1.287 1.099 -2.360
H 3.815 0.706 -0.026
C 2.596 1.561 1.514
C -0.663 -2.429 -0.575
H 0.260 -2.661 -1.110
H -2.529 -0.583 1.383
H -1.475 -2.971 -1.063
C 0.258 1.059 1.425
C 0.435 0.282 0.276
H -2.789 0.843 0.375
C -1.118 0.022 -2.330
C 2.816 0.801 0.373
Si -0.993 -0.591 -0.570
Cl 3.934 2.349 2.282
H -0.563 -2.812 0.441
H -0.200 -0.184 -2.882
H 1.176 2.296 2.937
H -1.939 -0.465 -2.857
C 1.736 0.171 -0.232
SMILES: C[Si](C)(C)c1ccc(Cl)cc1